Geometry and vibrations, computed (isolated molecules, Å, at the energy minimum)

CCO[C@H]1CSC[C@@H](SC)C1, C8H16OS2:

27
CCO[C@H]1CSC[C@@H](SC)C1 C8H16OS2
C -0.1697 0.5528 3.5453
C -1.0427 -0.0680 2.4724
O -0.3504 -1.0554 1.7243
C 0.4472 -0.5249 0.6763
C 1.6180 -1.4697 0.4905
S 2.7530 -0.8795 -0.7807
C 1.5700 -0.7535 -2.1386
C 0.3959 0.1474 -1.7839
S -0.6392 0.2929 -3.2726
C -1.6809 1.6802 -2.7912
C -0.3861 -0.4038 -0.5962
H 0.6945 1.0561 3.1135
H -0.7386 1.2895 4.1124
H 0.1858 -0.2148 4.2299
H -1.4403 0.7034 1.8049
H -1.8915 -0.5783 2.9245
H 0.8384 0.4591 0.9587
H 2.1918 -1.5396 1.4129
H 1.2511 -2.4654 0.2366
H 1.2132 -1.7502 -2.4071
H 2.1234 -0.3496 -2.9849
H 0.7791 1.1450 -1.5555
H -1.0737 2.5551 -2.5666
H -2.3114 1.4345 -1.9400
H -2.3186 1.9026 -3.6433
H -1.2501 0.2299 -0.3912
H -0.7684 -1.3956 -0.8503

Harmonic vibrations (cm^-1): 39, 48, 76, 113, 125, 162, 168, 202, 218, 255, 288, 328, 335, 383, 416, 428, 488, 511, 726, 752, 783, 802, 814, 845, 854, 895, 925, 964, 975, 988, 1025, 1071, 1095, 1108, 1123, 1137, 1147, 1200, 1206, 1241, 1253, 1278, 1294, 1326, 1344, 1357, 1369, 1384, 1394, 1407, 1419, 1468, 1469, 1478, 1490, 1495, 1496, 1502, 1519, 3008, 3015, 3036, 3039, 3042, 3042, 3048, 3053, 3092, 3094, 3114, 3119, 3121, 3129, 3132, 3144
Zero-point energy: 146.1 kcal/mol
Entropy at 298.15 K (vibrations below 60 cm^-1 counted as 60): 478.9 J/(mol K)
Rotational constants (GHz): 0.990, 0.531, 0.375

CCO[C@H]1CSC[C@H]1C(=O)Nc1cccnc1C, C13H18N2O2S:

36
CCO[C@H]1CSC[C@H]1C(=O)Nc1cccnc1C C13H18N2O2S
C -2.5367 -0.8491 2.2515
C -2.6105 -0.2494 0.8694
O -1.4922 0.6132 0.6858
C -1.6632 1.5310 -0.3863
C -2.5181 2.7186 0.0479
S -1.4213 3.8262 0.9966
C 0.0963 2.9616 0.4822
C -0.3125 2.1444 -0.7429
C 0.8110 1.2431 -1.2362
O 1.5694 1.6406 -2.1028
N 0.9037 0.0305 -0.6192
C 1.8624 -0.9708 -0.8419
C 2.8925 -0.8616 -1.7720
C 3.7780 -1.9246 -1.8968
C 3.6084 -3.0445 -1.1019
N 2.6210 -3.1582 -0.2079
C 1.7637 -2.1480 -0.0759
C 0.6704 -2.3202 0.9367
H -1.6126 -1.4066 2.3843
H -3.3730 -1.5293 2.4063
H -2.5788 -0.0648 3.0043
H -2.5968 -1.0235 0.0942
H -3.5374 0.3173 0.7534
H -2.1095 1.0166 -1.2446
H -3.3491 2.4094 0.6770
H -2.9109 3.2416 -0.8224
H 0.8635 3.6904 0.2357
H 0.4454 2.3164 1.2858
H -0.4875 2.8378 -1.5663
H 0.1886 -0.1425 0.0749
H 2.9864 0.0282 -2.3697
H 4.5891 -1.8773 -2.6085
H 4.2810 -3.8883 -1.1756
H 0.7059 -1.5407 1.7009
H -0.3157 -2.2807 0.4681
H 0.7890 -3.2867 1.4162

Harmonic vibrations (cm^-1): 27, 30, 58, 67, 81, 97, 130, 144, 156, 179, 196, 208, 215, 261, 284, 297, 315, 372, 383, 437, 451, 456, 527, 560, 580, 589, 670, 687, 697, 734, 746, 749, 790, 817, 822, 837, 867, 880, 904, 916, 960, 965, 989, 992, 1002, 1013, 1048, 1064, 1084, 1090, 1115, 1134, 1142, 1172, 1185, 1199, 1204, 1237, 1256, 1264, 1280, 1302, 1309, 1315, 1333, 1339, 1366, 1375, 1406, 1412, 1442, 1464, 1481, 1483, 1494, 1494, 1499, 1505, 1510, 1535, 1585, 1630, 1643, 1744, 3002, 3017, 3022, 3052, 3055, 3071, 3075, 3083, 3083, 3130, 3134, 3143, 3145, 3154, 3180, 3207, 3257, 3525
Zero-point energy: 188.2 kcal/mol
Entropy at 298.15 K (vibrations below 60 cm^-1 counted as 60): 566.9 J/(mol K)
Rotational constants (GHz): 0.662, 0.234, 0.186

CCO[C@H]1CSC[C@@H]1C(=O)OCC#N, C9H13NO3S:

27
CCO[C@H]1CSC[C@@H]1C(=O)OCC#N C9H13NO3S
C -1.1763 -2.9934 0.0326
C 0.1514 -2.2936 -0.1125
O -0.1009 -0.9600 -0.5355
C 1.0448 -0.1523 -0.5623
C 1.9420 -0.3644 -1.7758
S 2.9567 1.1397 -1.8890
C 1.8767 2.1183 -0.7819
C 0.5997 1.3077 -0.6318
C -0.1608 1.6247 0.6247
O 0.3118 1.6736 1.7281
O -1.4811 1.8003 0.3783
C -2.2808 1.9086 1.5509
C -2.4838 0.5878 2.1605
N -2.6582 -0.4576 2.6201
H -1.0216 -4.0235 0.3501
H -1.7895 -2.4870 0.7753
H -1.7070 -2.9992 -0.9173
H 0.7857 -2.8029 -0.8453
H 0.6863 -2.2722 0.8428
H 1.6296 -0.2888 0.3563
H 1.3287 -0.4860 -2.6674
H 2.5967 -1.2253 -1.6641
H 1.6970 3.0917 -1.2302
H 2.3582 2.2474 0.1845
H -0.0524 1.4260 -1.4962
H -1.8171 2.5715 2.2774
H -3.2359 2.3089 1.2275

Harmonic vibrations (cm^-1): 26, 44, 62, 66, 79, 82, 107, 146, 174, 230, 258, 263, 274, 320, 337, 365, 414, 460, 500, 562, 601, 710, 745, 767, 793, 828, 850, 910, 911, 926, 956, 1016, 1038, 1052, 1066, 1078, 1107, 1133, 1153, 1167, 1189, 1190, 1230, 1234, 1270, 1302, 1310, 1311, 1361, 1379, 1389, 1412, 1419, 1445, 1478, 1494, 1496, 1505, 1511, 1532, 1807, 2303, 2997, 3002, 3036, 3050, 3068, 3081, 3097, 3099, 3131, 3132, 3140, 3141, 3163
Zero-point energy: 136.2 kcal/mol
Entropy at 298.15 K (vibrations below 60 cm^-1 counted as 60): 521.7 J/(mol K)
Rotational constants (GHz): 0.849, 0.445, 0.316

CCO[C@H]1CSC[C@@H]2O[C@](C(=O)O)(C(F)(F)F)OC[C@H]12, C11H15F3O5S:

35
CCO[C@H]1CSC[C@@H]2O[C@](C(=O)O)(C(F)(F)F)OC[C@H]12 C11H15F3O5S
C 4.4754 0.4398 -0.7402
C 3.5776 -0.0958 0.3478
O 2.2390 0.0092 -0.1066
C 1.2908 -0.6759 0.6784
C 1.2300 -0.1890 2.1264
S 0.7975 1.5538 2.2818
C -0.7653 1.4778 1.3800
C -0.5286 0.9400 -0.0201
O -1.7337 1.0602 -0.8114
C -2.5728 -0.0729 -0.7742
C -2.3796 -0.8958 -2.0836
O -2.6422 -2.0590 -2.1545
O -1.8865 -0.1896 -3.1033
C -4.0103 0.4739 -0.7153
F -4.2326 1.2682 -1.7644
F -4.8992 -0.5072 -0.7411
F -4.1941 1.1836 0.3900
O -2.4159 -0.8436 0.3498
C -1.1211 -1.4500 0.4551
C -0.0349 -0.5046 -0.0613
H 4.3577 -0.1404 -1.6528
H 4.2256 1.4770 -0.9535
H 5.5166 0.3917 -0.4258
H 3.7119 0.4828 1.2662
H 3.8089 -1.1450 0.5675
H 1.5446 -1.7473 0.7022
H 0.5200 -0.7945 2.6916
H 2.1986 -0.3099 2.6073
H -1.1409 2.4976 1.3168
H -1.4932 0.8770 1.9235
H 0.1988 1.5764 -0.5194
H -1.6890 0.6990 -2.7719
H -1.0107 -1.6597 1.5161
H -1.1184 -2.3916 -0.0933
H 0.1758 -0.7362 -1.1079

Harmonic vibrations (cm^-1): 25, 44, 56, 71, 73, 78, 109, 134, 149, 177, 196, 207, 232, 232, 259, 276, 319, 330, 335, 361, 369, 393, 425, 440, 523, 537, 551, 561, 592, 596, 658, 671, 698, 704, 754, 767, 772, 790, 817, 831, 886, 910, 939, 950, 1011, 1014, 1038, 1041, 1060, 1090, 1110, 1115, 1136, 1154, 1175, 1190, 1196, 1217, 1221, 1230, 1251, 1252, 1259, 1275, 1290, 1312, 1336, 1349, 1358, 1367, 1379, 1394, 1402, 1409, 1415, 1429, 1441, 1473, 1483, 1493, 1509, 1526, 1529, 1857, 2948, 2990, 3038, 3053, 3053, 3056, 3070, 3071, 3107, 3119, 3130, 3132, 3134, 3140, 3708
Zero-point energy: 169.2 kcal/mol
Entropy at 298.15 K (vibrations below 60 cm^-1 counted as 60): 592.2 J/(mol K)
Rotational constants (GHz): 0.591, 0.199, 0.175

CCO[C@H]1CSCC[C@H]1CCl, C8H15ClOS:

26
CCO[C@H]1CSCC[C@H]1CCl C8H15ClOS
C -3.3219 0.2871 0.3130
C -2.1658 -0.6820 0.2799
O -0.9717 0.0722 0.1961
C 0.2036 -0.6744 0.4215
C 0.4659 -1.7423 -0.6384
S 0.5927 -1.0823 -2.3101
C 1.8998 0.1175 -1.9755
C 1.5515 1.0616 -0.8341
C 1.3518 0.3281 0.4945
C 1.1289 1.3529 1.5909
Cl 1.0479 0.5986 3.2126
H -3.2579 0.9250 1.1920
H -3.3050 0.9165 -0.5747
H -4.2683 -0.2511 0.3388
H -2.2549 -1.3491 -0.5827
H -2.1451 -1.2988 1.1862
H 0.1229 -1.1870 1.3890
H -0.3356 -2.4790 -0.6570
H 1.3870 -2.2693 -0.3801
H 2.8264 -0.4192 -1.7596
H 2.0420 0.6692 -2.9035
H 0.6430 1.6121 -1.0808
H 2.3622 1.7862 -0.7196
H 2.2610 -0.2340 0.7295
H 0.1902 1.8776 1.4441
H 1.9494 2.0639 1.6278

Harmonic vibrations (cm^-1): 38, 56, 76, 107, 142, 176, 188, 257, 261, 272, 317, 355, 394, 442, 486, 561, 662, 686, 729, 768, 808, 827, 838, 894, 907, 944, 996, 1024, 1039, 1078, 1091, 1104, 1144, 1158, 1168, 1188, 1218, 1232, 1245, 1284, 1286, 1311, 1322, 1347, 1353, 1373, 1396, 1409, 1413, 1442, 1468, 1474, 1479, 1488, 1493, 1509, 1529, 2989, 2992, 3028, 3031, 3034, 3035, 3044, 3050, 3092, 3094, 3108, 3111, 3130, 3136, 3162
Zero-point energy: 140.5 kcal/mol
Entropy at 298.15 K (vibrations below 60 cm^-1 counted as 60): 462.3 J/(mol K)
Rotational constants (GHz): 0.934, 0.626, 0.442

CCO[C@H]1CSCC[C@@H]1CCl, C8H15ClOS:

26
CCO[C@H]1CSCC[C@@H]1CCl C8H15ClOS
C 1.6647 -2.3571 1.2740
C 2.1551 -1.4007 0.2061
O 1.0947 -0.9168 -0.6084
C 0.3912 0.1840 -0.0517
C 1.1176 1.4748 -0.4107
S 0.3172 2.9368 0.2729
C -1.2903 2.6772 -0.5048
C -1.8793 1.3218 -0.1502
C -1.0201 0.1521 -0.6288
C -1.7018 -1.1820 -0.3809
Cl -1.9969 -1.4930 1.3616
H 2.5082 -2.7426 1.8468
H 1.1436 -3.1965 0.8163
H 0.9785 -1.8684 1.9630
H 2.8395 -1.9062 -0.4734
H 2.6974 -0.5644 0.6574
H 0.3335 0.0920 1.0381
H 1.1860 1.5591 -1.4970
H 2.1300 1.4633 -0.0090
H -1.1808 2.7860 -1.5859
H -1.9302 3.4837 -0.1503
H -2.0078 1.2582 0.9308
H -2.8719 1.2310 -0.6011
H -0.9124 0.2196 -1.7195
H -1.0883 -2.0017 -0.7366
H -2.6774 -1.2103 -0.8587

Harmonic vibrations (cm^-1): 46, 74, 87, 104, 134, 183, 226, 262, 284, 287, 335, 367, 409, 430, 479, 503, 614, 693, 707, 788, 799, 814, 842, 890, 904, 926, 1013, 1038, 1039, 1061, 1088, 1110, 1130, 1137, 1145, 1202, 1207, 1231, 1258, 1265, 1305, 1316, 1332, 1336, 1344, 1369, 1394, 1406, 1418, 1423, 1469, 1475, 1481, 1489, 1496, 1500, 1518, 2996, 3019, 3024, 3030, 3037, 3044, 3046, 3091, 3094, 3096, 3110, 3111, 3122, 3134, 3170
Zero-point energy: 140.5 kcal/mol
Entropy at 298.15 K (vibrations below 60 cm^-1 counted as 60): 457.2 J/(mol K)
Rotational constants (GHz): 0.983, 0.652, 0.455